Proton affinities, calculated (gas phase, 298.15 K, ±0.4 kcal/mol)

SCOc1c[nH]nn1:

ion formed: atom; proton affinity (kcal/mol)
SCOc1c[nH]n[nH+]1: N; 215.3
SCOc1c[nH][nH+]n1: N; 204.0
SC[OH+]c1c[nH]nn1: O; 180.5

SCSc1nnsn1:

SCSc1nsn[nH+]1: N; 201.1
SCSc1nns[nH+]1: N; 194.5
SCSc1n[nH+]sn1: N; 191.8
SC[SH+]c1nnsn1: S; 181.0

Sc1c[nH]nn1:

Sc1c[nH]n[nH+]1: N; 212.4
Sc1c[nH][nH+]n1: N; 200.8
[SH2+]c1c[nH]nn1: S; 181.9

Sc1ccnnn1:

Sc1ccn[nH+]n1: N; 211.1
Sc1cc[nH+]nn1: N; 210.9
Sc1ccnn[nH+]1: N; 206.4
[SH2+]c1ccnnn1: S; 168.9

Sc1cn[nH]c1:

Sc1c[nH][nH+]c1: N; 210.3

Sc1cn[nH]n1:

Sc1cn[nH][nH+]1: N; 198.7
Sc1c[nH+][nH]n1: N; 197.3
[SH2+]c1cn[nH]n1: S; 179.1